## Effects of one substituent (calculated, gas phase, 298.15 K, ±2 kJ/mol)

### Bond dissociation enthalpy

substituent,molecule,product,bond dissociation enthalpy (kJ/mol)
nitro,Nc1cccc2ccc([N+](=O)[O-])cc12,Nc1c[c]cc2ccc([N+](=O)[O-])cc12 + [H],472
chloro,Nc1cccc2ccc(Cl)cc12,Nc1c[c]cc2ccc(Cl)cc12 + [H],472
hydroxy,Nc1cccc2ccc(O)cc12,Nc1c[c]cc2ccc(O)cc12 + [H],472
methylthio,CSc1ccc2cccc(N)c2c1,CSc1ccc2c[c]cc(N)c2c1 + [H],471
carbamoyl,NC(=O)c1ccc2cccc(N)c2c1,NC(=O)c1ccc2c[c]cc(N)c2c1 + [H],471
ethynyl,C#Cc1ccc2cccc(N)c2c1,C#Cc1ccc2c[c]cc(N)c2c1 + [H],471
vinyl,C=Cc1ccc2cccc(N)c2c1,C=Cc1ccc2c[c]cc(N)c2c1 + [H],471
ethyl,CCc1ccc2cccc(N)c2c1,CCc1ccc2c[c]cc(N)c2c1 + [H],471

substituent,molecule,product,bond dissociation enthalpy (kJ/mol)
hydroxymethyl,CC(=O)CC#CCCO,CC(=O)[CH]C#CCCO + [H],349
dimethylamino,CC(=O)CC#CCN(C)C,CC(=O)[CH]C#CCN(C)C + [H],347
chloro,CC(=O)CC#CCCl,CC(=O)[CH]C#CCCl + [H],350
acetyl,CC(=O)CC#CCC(C)=O,CC(=O)[CH]C#CCC(C)=O + [H],351
methoxy,COCC#CCC(C)=O,COCC#C[CH]C(C)=O + [H],355
isopropyl,CC(=O)CC#CCC(C)C,CC(=O)[CH]C#CCC(C)C + [H],345
H,CC#CCC(C)=O,CC#C[CH]C(C)=O + [H],346
methoxycarbonyl,COC(=O)CC#CCC(C)=O,COC(=O)CC#C[CH]C(C)=O + [H],350

### Deprotonation enthalpy

substituent,molecule,product,deprotonation enthalpy (kJ/mol)
vinyl,C=CN1CCC(S(C)(=O)=O)CC1,C=CN1CC[C-](S(C)(=O)=O)CC1,1523
methylsulfonyl,CS(=O)(=O)C1CCN(S(C)(=O)=O)CC1,CS(=O)(=O)[C-]1CCN(S(C)(=O)=O)CC1,1499
hydroxy,CS(=O)(=O)C1CCN(O)CC1,CS(=O)(=O)[C-]1CCN(O)CC1,1529
isopropyl,CC(C)N1CCC(S(C)(=O)=O)CC1,CC(C)N1CC[C-](S(C)(=O)=O)CC1,1541
mercapto,CS(=O)(=O)C1CCN(S)CC1,CS(=O)(=O)[C-]1CCN(S)CC1,1520
nitro,CS(=O)(=O)C1CCN([N+](=O)[O-])CC1,CS(=O)(=O)[C-]1CCN([N+](=O)[O-])CC1,1488
acetyl,CC(=O)N1CCC(S(C)(=O)=O)CC1,CC(=O)N1CC[C-](S(C)(=O)=O)CC1,1511
benzyl,CS(=O)(=O)C1CCN(Cc2ccccc2)CC1,CS(=O)(=O)[C-]1CCN(Cc2ccccc2)CC1,1533